Geometry and vibrations, calculated (isolated molecules, Å, at the energy minimum):

N#C[C@@]12CC[C@@H]([N+](=O)[O-])CO[C@@H]1CC2, C9H12N2O3

Vibrational wavenumbers, cm⁻¹: 30, 62, 91, 139, 161, 182, 227, 254, 268, 298, 324, 344, 439, 480, 495, 527, 539, 566, 642, 701, 713, 780, 803, 836, 875, 923, 937, 959, 960, 1004, 1030, 1042, 1066, 1077, 1143, 1160, 1176, 1179, 1204, 1247, 1256, 1270, 1274, 1279, 1311, 1320, 1334, 1360, 1376, 1395, 1396, 1416, 1428, 1481, 1489, 1502, 1506, 1515, 1607, 2278, 3032, 3044, 3048, 3056, 3084, 3090, 3097, 3099, 3113, 3126, 3142, 3158
Zero-point energy: 5.751 eV
Entropy at 298.15 K (vibrations below 60 cm^-1 counted as 60): 458.7 J/(mol K)
Rotational constants (GHz): 1.272, 0.478, 0.431

26
N#C[C@@]12CC[C@@H]([N+](=O)[O-])CO[C@@H]1CC2
N -1.705 -1.882 -2.031
C -1.345 -0.896 -1.543
C -0.870 0.344 -0.940
C -1.198 0.385 0.552
C -0.668 -0.808 1.345
C 0.840 -0.770 1.566
N 1.199 -1.998 2.349
O 1.033 -1.955 3.557
O 1.602 -2.968 1.723
C 1.679 -0.701 0.298
O 1.552 0.611 -0.228
C 0.620 0.711 -1.263
C 0.185 2.143 -1.569
C -1.271 1.644 -1.695
H -0.810 1.318 0.965
H -2.284 0.414 0.653
H -1.148 -0.828 2.323
H -0.929 -1.737 0.833
H 1.106 0.064 2.213
H 1.368 -1.456 -0.427
H 2.728 -0.865 0.534
H 0.958 0.167 -2.149
H 0.330 2.770 -0.692
H 0.632 2.621 -2.435
H -2.049 2.234 -1.216
H -1.556 1.438 -2.723

N#C[C@@]12CC[C@@H]([N+](=O)[O-])CO[C@H]1CC2, C9H12N2O3

Vibrational wavenumbers, cm⁻¹: 20, 68, 125, 130, 158, 168, 199, 245, 253, 315, 319, 342, 449, 462, 475, 524, 544, 634, 663, 685, 736, 761, 788, 861, 881, 904, 933, 940, 992, 1004, 1040, 1045, 1060, 1083, 1113, 1157, 1171, 1188, 1206, 1230, 1248, 1262, 1274, 1286, 1310, 1324, 1343, 1362, 1379, 1390, 1402, 1414, 1439, 1488, 1494, 1500, 1510, 1523, 1612, 2282, 2991, 3042, 3052, 3060, 3084, 3088, 3094, 3104, 3117, 3126, 3153, 3162
Zero-point energy: 5.752 eV
Entropy at 298.15 K (vibrations below 60 cm^-1 counted as 60): 457.4 J/(mol K)
Rotational constants (GHz): 1.352, 0.475, 0.455

26
N#C[C@@]12CC[C@@H]([N+](=O)[O-])CO[C@H]1CC2
N 2.304 1.323 1.503
C 1.800 0.550 0.804
C 1.169 -0.448 -0.058
C 0.276 -1.386 0.737
C -0.892 -0.645 1.388
C -1.698 0.222 0.415
N -2.955 0.616 1.134
O -4.011 0.157 0.730
O -2.827 1.370 2.088
C -1.016 1.533 -0.017
O -0.194 1.415 -1.170
C 0.481 0.203 -1.288
C 1.810 0.165 -2.036
C 2.217 -0.983 -1.080
H -0.100 -2.143 0.046
H 0.845 -1.904 1.510
H -1.563 -1.377 1.840
H -0.530 0.002 2.188
H -2.048 -0.342 -0.446
H -0.438 1.926 0.820
H -1.779 2.264 -0.277
H -0.180 -0.569 -1.702
H 1.786 -0.031 -3.103
H 2.386 1.066 -1.829
H 1.909 -1.958 -1.454
H 3.247 -1.024 -0.742

N#C[C@@]12CC[C@H]([N+](=O)[O-])CO[C@H]1CC2, C9H12N2O3

Vibrational wavenumbers, cm⁻¹: 32, 87, 105, 124, 143, 162, 248, 269, 313, 316, 343, 368, 426, 461, 518, 549, 585, 587, 638, 670, 691, 779, 795, 834, 875, 895, 915, 935, 948, 988, 1030, 1046, 1058, 1082, 1134, 1155, 1173, 1193, 1210, 1236, 1264, 1274, 1277, 1284, 1302, 1346, 1350, 1356, 1388, 1396, 1403, 1418, 1438, 1480, 1489, 1501, 1508, 1511, 1606, 2279, 3004, 3037, 3047, 3058, 3065, 3084, 3086, 3108, 3115, 3135, 3152, 3161
Zero-point energy: 5.755 eV
Entropy at 298.15 K (vibrations below 60 cm^-1 counted as 60): 452.4 J/(mol K)
Rotational constants (GHz): 1.167, 0.589, 0.568

26
N#C[C@@]12CC[C@H]([N+](=O)[O-])CO[C@H]1CC2
N -1.384 0.346 -2.800
C -0.964 -0.198 -1.868
C -0.398 -0.872 -0.702
C 1.118 -0.871 -0.742
C 1.679 0.550 -0.708
C 1.154 1.510 0.362
N 1.517 1.076 1.765
O 2.296 0.142 1.896
O 1.026 1.711 2.681
C -0.313 1.946 0.296
O -1.309 1.036 0.734
C -0.995 -0.315 0.618
C -2.144 -1.314 0.506
C -1.208 -2.166 -0.387
H 1.486 -1.371 -1.640
H 1.476 -1.433 0.120
H 2.762 0.500 -0.618
H 1.461 1.042 -1.659
H 1.716 2.440 0.251
H -0.438 2.831 0.913
H -0.497 2.216 -0.748
H -0.318 -0.632 1.420
H -2.527 -1.750 1.423
H -2.957 -0.887 -0.078
H -1.644 -2.686 -1.233
H -0.596 -2.850 0.197

N#C[C@@]12CC[C@]1(Sc1ccccc1CN)C[C@@H](OC1(S)CNC1)S2, C17H21N3OS3

Vibrational wavenumbers, cm⁻¹: 31, 34, 46, 66, 69, 96, 108, 114, 118, 145, 159, 163, 169, 188, 203, 233, 243, 257, 284, 292, 307, 314, 337, 340, 373, 409, 409, 425, 437, 448, 462, 464, 489, 499, 518, 573, 578, 594, 598, 652, 700, 715, 723, 748, 761, 792, 819, 843, 854, 867, 872, 882, 889, 892, 904, 919, 923, 952, 968, 968, 976, 994, 998, 1001, 1019, 1042, 1060, 1062, 1076, 1100, 1111, 1118, 1142, 1160, 1169, 1177, 1177, 1186, 1191, 1202, 1214, 1235, 1240, 1261, 1266, 1270, 1283, 1289, 1291, 1300, 1338, 1346, 1380, 1384, 1395, 1408, 1473, 1474, 1482, 1486, 1491, 1501, 1502, 1514, 1610, 1637, 1683, 2280, 2691, 3036, 3047, 3061, 3071, 3073, 3074, 3081, 3091, 3120, 3126, 3134, 3144, 3159, 3181, 3189, 3199, 3208, 3456, 3524, 3585
Zero-point energy: 9.763 eV
Entropy at 298.15 K (vibrations below 60 cm^-1 counted as 60): 663.4 J/(mol K)
Rotational constants (GHz): 0.242, 0.197, 0.140

45
N#C[C@@]12CC[C@]1(Sc1ccccc1CN)C[C@@H](OC1(S)CNC1)S2
N 3.471 1.998 -3.086
C 2.635 2.281 -2.336
C 1.574 2.696 -1.430
C 0.667 3.793 -2.066
C -0.371 2.706 -2.406
C 0.316 1.756 -1.389
S 0.698 0.060 -1.897
C -0.784 -0.811 -1.474
C -2.041 -0.246 -1.708
C -3.199 -0.926 -1.358
C -3.107 -2.194 -0.796
C -1.860 -2.767 -0.589
C -0.681 -2.097 -0.915
C 0.674 -2.733 -0.660
N 0.741 -3.786 0.336
C -0.226 1.896 0.034
C 0.926 1.949 1.034
O 1.466 0.683 1.368
C 0.912 0.023 2.472
S 0.939 0.977 4.025
C 1.488 -1.390 2.640
N 0.116 -1.947 2.844
C -0.469 -0.668 2.347
S 2.217 2.949 0.250
H 0.331 4.489 -1.302
H 1.106 4.338 -2.896
H -0.256 2.334 -3.421
H -1.416 2.939 -2.213
H -2.111 0.731 -2.166
H -4.163 -0.470 -1.532
H -4.002 -2.735 -0.522
H -1.793 -3.748 -0.138
H 1.364 -1.937 -0.374
H 1.062 -3.127 -1.602
H 0.267 -4.622 0.027
H 0.323 -3.485 1.212
H -0.926 1.100 0.279
H -0.766 2.843 0.110
H 0.627 2.462 1.949
H 2.274 1.053 4.110
H 2.186 -1.547 3.457
H 1.915 -1.754 1.707
H -0.060 -2.026 3.838
H -1.295 -0.266 2.932
H -0.768 -0.776 1.306

N#C[C@@]12CC[C@]1(Sc1ccccc1CN)C[C@H](OC1(S)CNC1)S2, C17H21N3OS3

Vibrational wavenumbers, cm⁻¹: 24, 25, 33, 47, 58, 70, 78, 89, 106, 117, 132, 152, 154, 178, 182, 239, 246, 259, 278, 284, 296, 303, 332, 338, 350, 377, 385, 395, 445, 451, 476, 490, 500, 520, 530, 542, 571, 598, 605, 648, 668, 687, 747, 757, 769, 774, 812, 818, 835, 860, 873, 879, 900, 902, 919, 940, 955, 970, 978, 981, 984, 1004, 1011, 1016, 1032, 1056, 1066, 1070, 1080, 1104, 1114, 1120, 1134, 1135, 1154, 1173, 1180, 1194, 1199, 1204, 1223, 1224, 1228, 1251, 1267, 1270, 1271, 1286, 1299, 1319, 1354, 1357, 1375, 1376, 1381, 1394, 1465, 1473, 1475, 1488, 1491, 1498, 1508, 1520, 1613, 1635, 1659, 2280, 2697, 3021, 3035, 3052, 3056, 3077, 3082, 3089, 3094, 3105, 3112, 3118, 3139, 3158, 3168, 3190, 3204, 3217, 3496, 3554, 3582
Zero-point energy: 9.744 eV
Entropy at 298.15 K (vibrations below 60 cm^-1 counted as 60): 682.4 J/(mol K)
Rotational constants (GHz): 0.312, 0.126, 0.115

45
N#C[C@@]12CC[C@]1(Sc1ccccc1CN)C[C@H](OC1(S)CNC1)S2
N -1.432 -1.034 -4.096
C -1.320 -0.395 -3.137
C -1.217 0.426 -1.947
C -2.546 1.123 -1.533
C -2.529 0.388 -0.178
C -1.188 -0.305 -0.533
S -1.437 -2.097 -0.474
C 0.187 -2.779 -0.716
C 0.669 -2.944 -2.015
C 1.928 -3.492 -2.233
C 2.702 -3.892 -1.152
C 2.212 -3.745 0.142
C 0.955 -3.192 0.387
C 0.454 -3.096 1.809
N -0.577 -4.062 2.179
C 0.039 0.179 0.224
C 0.437 1.561 -0.270
O -0.382 2.541 0.342
C 0.268 3.730 0.703
S 1.085 4.590 -0.666
C -0.628 4.609 1.587
N 0.526 4.826 2.491
C 1.236 3.665 1.911
S 0.245 1.495 -2.077
H -3.382 0.868 -2.179
H -2.440 2.202 -1.469
H -2.463 1.029 0.697
H -3.348 -0.317 -0.051
H 0.054 -2.643 -2.852
H 2.293 -3.611 -3.243
H 3.681 -4.321 -1.312
H 2.815 -4.062 0.983
H 0.050 -2.102 1.997
H 1.301 -3.230 2.482
H -1.414 -3.882 1.640
H -0.273 -4.999 1.946
H -0.156 0.202 1.297
H 0.875 -0.494 0.030
H 1.488 1.771 -0.075
H -0.004 4.679 -1.441
H -1.030 5.516 1.141
H -1.429 4.002 2.014
H 0.309 4.736 3.473
H 1.091 2.724 2.448
H 2.296 3.833 1.725

N#C[C@@]12CCC[C@H](C=O)[C@@H]1CN(C#Cc1nsc(N)n1)C2, C14H15N5OS

Vibrational wavenumbers, cm⁻¹: 12, 17, 27, 64, 69, 95, 103, 123, 154, 174, 179, 219, 247, 252, 284, 309, 313, 330, 342, 356, 368, 392, 450, 458, 486, 492, 512, 531, 564, 570, 599, 609, 634, 647, 684, 705, 724, 733, 817, 828, 860, 883, 903, 905, 943, 976, 990, 1004, 1021, 1035, 1052, 1082, 1101, 1129, 1147, 1154, 1166, 1188, 1202, 1230, 1242, 1266, 1283, 1301, 1314, 1322, 1330, 1346, 1365, 1372, 1386, 1388, 1396, 1408, 1420, 1424, 1492, 1496, 1504, 1518, 1534, 1536, 1558, 1653, 1777, 2284, 2304, 2923, 2987, 3032, 3036, 3042, 3046, 3050, 3063, 3083, 3093, 3098, 3119, 3134, 3585, 3703
Zero-point energy: 7.666 eV
Entropy at 298.15 K (vibrations below 60 cm^-1 counted as 60): 599.2 J/(mol K)
Rotational constants (GHz): 0.591, 0.114, 0.106

36
N#C[C@@]12CCC[C@H](C=O)[C@@H]1CN(C#Cc1nsc(N)n1)C2
N -1.292 3.558 2.652
C -0.901 2.687 1.999
C -0.391 1.608 1.151
C -1.091 1.637 -0.217
C -0.669 2.837 -1.055
C 0.841 2.851 -1.262
C 1.564 2.855 0.089
C 3.056 2.924 -0.108
O 3.853 2.187 0.418
C 1.147 1.708 1.000
C 1.532 0.297 0.544
N 0.490 -0.561 1.136
C 0.145 -1.683 0.506
C -0.158 -2.703 -0.072
C -0.519 -3.917 -0.715
N 0.230 -4.418 -1.676
S -0.494 -5.821 -2.181
C -1.782 -5.652 -1.042
N -2.842 -6.507 -0.944
N -1.662 -4.572 -0.320
C -0.541 0.232 1.808
H -2.170 1.633 -0.061
H -0.840 0.712 -0.741
H -1.180 2.809 -2.017
H -0.977 3.759 -0.554
H 1.140 1.976 -1.844
H 1.140 3.730 -1.835
H 1.294 3.795 0.589
H 3.396 3.724 -0.792
H 1.575 1.874 1.990
H 1.519 0.195 -0.543
H 2.519 0.020 0.902
H -3.371 -6.404 -0.095
H -2.692 -7.456 -1.236
H -1.523 -0.207 1.647
H -0.347 0.293 2.880